## Computed enthalpies of homolysis of CCc1nc(S)cs1 (isolated molecules, 298.15 K, some bonds left out, from a machine-learned potential, ±0.02 eV)

bond: radicals formed; enthalpy of homolysis (eV)
- C-H: CCc1nc(S)[c]s1 + [H]; 5.172
- C-H: [CH2]Cc1nc(S)cs1 + [H]; 4.436
- C-S: CCc1n[c]cs1 + [SH]; 3.875
- C-H: C[CH]c1nc(S)cs1 + [H]; 3.678
- S-H: CCc1nc([S])cs1 + [H]; 3.453
- C-C: [CH3] + [CH2]c1nc(S)cs1; 3.304